**Isomers (calculated, isolated molecules, 298.15 K)**

C13H18FN3O2S (±1.3 kJ/mol):

isomer	relative enthalpy (kJ/mol)
C=C(C/C=C/O[C@H]1CC[C@H](NC)OC1)c1nnc(F)s1	21
C=C(C/C=C\O[C@H]1CC[C@@H](NC)OC1)c1nnc(F)s1	1
C=C(C/C=C\O[C@H]1CC[C@H](NC)OC1)c1nnc(F)s1	0
C=C(C/C=C/O[C@H]1CC[C@@H](NC)OC1)c1nnc(F)s1	12

C5H7NO4S (±2 kJ/mol):

isomer	relative enthalpy (kJ/mol)
C=C[C@H](OC(=O)CS)[N+](=O)[O-]	270
CS(=O)(=O)CC(=C=O)C(N)=O	0

C11H13NO (±1 kJ/mol):

isomer	relative enthalpy (kJ/mol)
C=C(C)[C@H]1N[C@H]1Oc1ccccc1	6
C=C(C)[C@H]1N[C@@H]1Oc1ccccc1	0

C3H6BNO5 (±0.8 kJ/mol):

isomer	relative enthalpy (kJ/mol)
O=[N+]([O-])C/C(O)=C\B(O)O	10
O=[N+]([O-])C/C(O)=C/B(O)O	0

C12H12O4 (±3 kJ/mol):

isomer	relative enthalpy (kJ/mol)
COc1ccc(CC(=C=O)OC(C)=O)cc1	133
CC#CCOC(=O)OCOc1ccccc1	176
O=C(O)COC(=O)c1cccc(C2CC2)c1	0
COc1ccc(C(=O)CC(=O)C(C)=O)cc1	61

C6H9NO4 (±2 kJ/mol):

isomer	relative enthalpy (kJ/mol)
CC(=O)CNC(=O)CC(=O)O	0
O=C(O)C[C@H]1CC[C@@H]1[N+](=O)[O-]	354
COC(=O)CC(=N)CC(=O)O	58
O=C(O)[C@H]1CC[C@H]([N+](=O)[O-])C1	280
NC(=O)[C@H]1C(=O)OC[C@@H]1CO	18
CO[C@H]1CC[C@H]([N+](=O)[O-])C1=O	429
CC(=O)OC[C@H](O)[C@H](O)C#N	116
CC#CCOCOC[N+](=O)[O-]	600